# Enthalpies of homolysis (calculated, isolated molecules, 298.15 K, some bonds left out, ±0.5 kcal/mol)

## O=[N+]([O-])C1CN(C(F)(F)F)CCO1

bond: radicals formed, enthalpy of homolysis (kcal/mol)
C-N: O=[N+][O-] + FC(F)(F)N1C[CH]OCC1, 59.0
C-H: O=[N+]([O-])C1[CH]N(C(F)(F)F)CCO1 + [H] (hydrogen atom), 94.7
C-N: O=[N+]([O-])C1C[N]CCO1 + F[C](F)F, 96.4
C-H: O=[N+]([O-])C1CN(C(F)(F)F)[CH]CO1 + [H] (hydrogen atom), 97.1
C-H: O=[N+]([O-])C1CN(C(F)(F)F)C[CH]O1 + [H] (hydrogen atom), 99.4
C-F: O=[N+]([O-])C1CN([C](F)F)CCO1 + [F] (fluorine atom), 125.4

## CN(C)C1CCN(N(C)C)C1

N-N: CN(C)C1CC[N]C1 + C[N]C, 54.3
C-N: C[N]N1CCC(N(C)C)C1 + [CH3] (methyl radical), 62.0
C-N: C[N]C + CN(C)N1C[CH]CC1, 77.9
C-N: [CH3] (methyl radical) + C[N]C1CCN(N(C)C)C1, 78.3
C-H: CN(C)C1[CH]N(N(C)C)CC1 + [H] (hydrogen atom), 90.3
C-H: CN(C)C1C[CH]N(N(C)C)C1 + [H] (hydrogen atom), 90.6
C-H: CN(C)[C]1CCN(N(C)C)C1 + [H] (hydrogen atom), 91.8
C-H: [CH2]N(C)N1CCC(N(C)C)C1 + [H] (hydrogen atom), 92.8
C-H: [CH2]N(C)C1CCN(N(C)C)C1 + [H] (hydrogen atom), 93.1
C-H: CN(C)C1[CH]CN(N(C)C)C1 + [H] (hydrogen atom), 99.0

## C#CC(O)C(=O)OCC(C)(C)C

C-H: C#C[C](O)C(=O)OCC(C)(C)C + [H] (hydrogen atom), 76.1
C-C: C#C[CH]O + CC(C)(C)CO[C]=O, 76.1
C-O: C#C[CH]C(=O)OCC(C)(C)C + [OH] (hydroxyl radical), 79.4
C-C: C#CC(O)C(=O)OC[C](C)C + [CH3] (methyl radical), 87.6
C-C: C#CC(O)C(=O)O[CH2] + C[C](C)C (tert-butyl radical), 89.2
C-H: C#CC(O)C(=O)O[CH]C(C)(C)C + [H] (hydrogen atom), 99.6
C-O: C#CC(O)[C]=O + CC(C)(C)C[O], 101.7
C-H: C#CC(O)C(=O)OCC([CH2])(C)C + [H] (hydrogen atom), 102.5
C-C: [C]#C + CC(C)(C)COC(=O)[CH]O, 106.0
O-H: C#CC([O])C(=O)OCC(C)(C)C + [H] (hydrogen atom), 111.6
C-H: [C]#CC(O)C(=O)OCC(C)(C)C + [H] (hydrogen atom), 133.3

## COCC(=O)C=C(O)c1ccccc1

C-O: C[O] (methoxy radical) + [CH2]C(=O)C=C(O)c1ccccc1, 78.2
C-O: [CH3] (methyl radical) + [O]CC(=O)C=C(O)c1ccccc1, 83.8
C-C: [CH2]OC + O=[C]C=C(O)c1ccccc1, 84.1
C-H: CO[CH]C(=O)C=C(O)c1ccccc1 + [H] (hydrogen atom), 84.4
O-H: COCC(=O)C=C([O])c1ccccc1 + [H] (hydrogen atom), 96.7
C-H: [CH2]OCC(=O)C=C(O)c1ccccc1 + [H] (hydrogen atom), 96.8
C-C: COC[C]=O + [CH]=C(O)c1ccccc1, 110.7
C-H: COCC(=O)C=C(O)c1[c]cccc1 + [H] (hydrogen atom), 112.3
C-H: COCC(=O)C=C(O)c1c[c]ccc1 + [H] (hydrogen atom), 112.8
C-H: COCC(=O)C=C(O)c1cc[c]cc1 + [H] (hydrogen atom), 112.9
C-O: COCC(=O)C=[C]c1ccccc1 + [OH] (hydroxyl radical), 116.2
C-H: COCC(=O)[C]=C(O)c1ccccc1 + [H] (hydrogen atom), 116.3

## CSN1CCC(N)CC1

C-S: [CH3] (methyl radical) + NC1CCN([S])CC1, 55.8
N-S: C[S] + NC1CC[N]CC1, 60.6
C-N: CSN1CC[CH]CC1 + [NH2] (amino radical), 84.8
C-H: CSN1CC[C](N)CC1 + [H] (hydrogen atom), 89.4
C-H: CSN1[CH]CC(N)CC1 + [H] (hydrogen atom), 91.0
C-H: [CH2]SN1CCC(N)CC1 + [H] (hydrogen atom), 92.1
N-H: CSN1CCC([NH])CC1 + [H] (hydrogen atom), 98.8
C-H: CSN1C[CH]C(N)CC1 + [H] (hydrogen atom), 98.9